Calculated conformers (gas phase, atoms numbered as in the SMILES, hydrogens last, ±0.004 eV):

CS(=O)(=O)CC(=O)Nc1cccc(C=O)c1

conformer,shape,relative energy (eV)
1,C1-S2-C5-C6 56°; S2-C5-C6-O7 -129°; C5-C6-N8-C9 -179°; C6-N8-C9-C10 172°; C12-C13-C14-O15 0°; hydrogen bond N8-H···O3 2.03 Å,0.000
2,C1-S2-C5-C6 56°; S2-C5-C6-O7 -127°; C5-C6-N8-C9 -179°; C6-N8-C9-C10 -11°; C12-C13-C14-O15 180°; hydrogen bond N8-H···O4 2.05 Å,0.002
3,C1-S2-C5-C6 -55°; S2-C5-C6-O7 127°; C5-C6-N8-C9 179°; C6-N8-C9-C10 -174°; C12-C13-C14-O15 -180°; hydrogen bond N8-H···O4 2.04 Å,0.030
4,C1-S2-C5-C6 -179°; S2-C5-C6-O7 -138°; C5-C6-N8-C9 179°; C6-N8-C9-C10 180°; C12-C13-C14-O15 1°; hydrogen bond N8-H···O3 2.00 Å,0.072

C=CCCN(C)/C=C\c1ccc(N)cc1

conformer,shape,relative energy (eV)
1,C1-C2-C3-C4 -115°; C2-C3-C4-N5 64°; C3-C4-N5-C6 -161°; C4-N5-C7-C8 -163°; C7-C8-C9-C10 -164°,0.000
2,C1-C2-C3-C4 -103°; C2-C3-C4-N5 -179°; C3-C4-N5-C6 84°; C4-N5-C7-C8 -30°; C7-C8-C9-C10 136°,0.001
3,C1-C2-C3-C4 115°; C2-C3-C4-N5 172°; C3-C4-N5-C6 68°; C4-N5-C7-C8 -52°; C7-C8-C9-C10 155°,0.015
4,C1-C2-C3-C4 -125°; C2-C3-C4-N5 59°; C3-C4-N5-C6 54°; C4-N5-C7-C8 -54°; C7-C8-C9-C10 -25°,0.020
5,C1-C2-C3-C4 -115°; C2-C3-C4-N5 -178°; C3-C4-N5-C6 -77°; C4-N5-C7-C8 -149°; C7-C8-C9-C10 49°,0.034

COc1nsc(C(=O)N(c2nc[nH]n2)C(C)(C)C)n1

conformer,shape,relative energy (eV)
1,C1-O2-C3-N4 0°; S5-C6-C7-O8 0°; C6-C7-N9-C10 -1°; C7-N9-C10-N11 -90°; C7-N9-C15-C16 -62°,0.000
2,C1-O2-C3-N4 -179°; S5-C6-C7-O8 -2°; C6-C7-N9-C10 -10°; C7-N9-C10-N11 -80°; C7-N9-C15-C16 -61°,0.098
3,C1-O2-C3-N4 180°; S5-C6-C7-O8 -10°; C6-C7-N9-C10 -13°; C7-N9-C10-N11 -74°; C7-N9-C15-C16 -180°,0.103

CO[C@H](O)c1c(F)c(OC(C)C)cc(C(C)C)c1C(N)=O

conformer,shape,relative energy (eV)
1,C1-O2-C3-O4 -62°; O2-C3-O4-H26 -66°; O2-C3-C5-C6 -127°; C6-C8-O9-C10 176°; C8-O9-C10-C11 163°; hydrogen bond O4-H···O21 1.89 Å,0.000
2,C1-O2-C3-O4 -165°; O2-C3-O4-H26 -67°; O2-C3-C5-C6 -129°; C6-C8-O9-C10 -70°; C8-O9-C10-C11 165°; hydrogen bond O4-H···O21 1.89 Å,0.138
3,C1-O2-C3-O4 -172°; O2-C3-O4-H26 58°; O2-C3-C5-C6 -142°; C6-C8-O9-C10 -71°; C8-O9-C10-C11 168°; hydrogen bond N20-H···O4 2.25 Å,0.164
4,C1-O2-C3-O4 -68°; O2-C3-O4-H26 -62°; O2-C3-C5-C6 63°; C6-C8-O9-C10 -173°; C8-O9-C10-C11 -164°,0.182
5,C1-O2-C3-O4 67°; O2-C3-O4-H26 -63°; O2-C3-C5-C6 -68°; C6-C8-O9-C10 176°; C8-O9-C10-C11 -77°; hydrogen bond O4-H···O21 2.01 Å,0.272

CC(=O)/C=C/C=C/C=C\CC(=O)O

conformer,shape,relative energy (eV)
1,C1-C2-C4-C5 0°; C4-C5-C6-C7 -180°; C6-C7-C8-C9 -178°; C8-C9-C10-C11 -80°; C9-C10-C11-O12 101°,0.000
2,C1-C2-C4-C5 0°; C4-C5-C6-C7 180°; C6-C7-C8-C9 180°; C8-C9-C10-C11 152°; C9-C10-C11-O12 11°,0.001
3,C1-C2-C4-C5 -179°; C4-C5-C6-C7 -179°; C6-C7-C8-C9 -179°; C8-C9-C10-C11 -144°; C9-C10-C11-O12 -13°,0.009
4,C1-C2-C4-C5 179°; C4-C5-C6-C7 180°; C6-C7-C8-C9 -38°; C8-C9-C10-C11 103°; C9-C10-C11-O12 -104°,0.089

COC(=O)Sc1nc2c([nH]1)N(C(=O)CCl)CN2

conformer,shape,relative energy (eV)
1,C1-O2-C3-O4 1°; O2-C3-S5-C6 -175°; C3-S5-C6-N7 166°; C9-N11-C12-O13 3°; N11-C12-C14-Cl15 69°; hydrogen bond N10-H···O4 2.04 Å,0.000
2,C1-O2-C3-O4 1°; O2-C3-S5-C6 -176°; C3-S5-C6-N7 171°; C9-N11-C12-O13 2°; N11-C12-C14-Cl15 -67°; hydrogen bond N10-H···O4 2.01 Å,0.000
3,C1-O2-C3-O4 0°; O2-C3-S5-C6 -179°; C3-S5-C6-N7 173°; C9-N11-C12-O13 -173°; N11-C12-C14-Cl15 67°; hydrogen bond N10-H···O4 1.95 Å,0.007
4,C1-O2-C3-O4 0°; O2-C3-S5-C6 -180°; C3-S5-C6-N7 -176°; C9-N11-C12-O13 176°; N11-C12-C14-Cl15 -66°; hydrogen bond N10-H···O4 1.94 Å,0.045